# Calculated reaction enthalpies from bond strengths (isolated molecules, 298.15 K, bond dissociation enthalpies in kJ/mol, ±2 kJ/mol)

O=C1CC(Br)CCN1F + hydrogen fluoride, F -> O=C1CC(F)CCN1F + hydrogen bromide, Br
Broken: C-Br in O=C1CC(Br)CCN1F 292.9, F-H in hydrogen fluoride, F 570.3
Formed: C-F in O=C1CC(F)CCN1F 477.2, Br-H in hydrogen bromide, Br 364.7
ΔH = 863.2 - 841.9 = 21.3 kJ/mol